Computed reaction enthalpies from bond strengths (isolated molecules, 298.15 K, bond dissociation enthalpies in kJ/mol, ±2 kJ/mol)

C[Si](C)(C)C1CC1[N+](=O)[O-] + CCl (chloromethane) → C[N+](=O)[O-] (nitromethane) + C[Si](C)(C)C1CC1Cl: ΔH 14 kJ/mol
  broken: N-C in C[Si](C)(C)C1CC1[N+](=O)[O-] 297, C-Cl in CCl (chloromethane) 350
  formed: N-C in C[N+](=O)[O-] (nitromethane) 253, C-Cl in C[Si](C)(C)C1CC1Cl 380